Distorted molecules, computed positions (Å), relaxed positions (Å), forces (eV/Å, ±0.009) and work on the way back, half of force times distance (eV). Atoms in the order of the SMILES, hydrogens last

## C=C[C@H](N)N/C=C\S(C)(=O)=O

atom x y z x0 y0 z0 Fx Fy Fz work
C1 0.73 2.89 2.19 0.81 3.02 2.26 -0.28 13.77 1.59 0.94
C2 0.97 1.78 1.83 0.91 1.76 1.86 -0.27 -10.87 -2.46 0.08
C3 1.15 1.31 0.41 1.26 1.33 0.46 6.76 1.84 1.95 0.44
N4 1.30 2.46 -0.48 1.21 2.45 -0.45 -5.12 1.73 -0.09 0.22
N5 0.40 0.20 0.16 0.42 0.19 0.11 -2.60 -2.97 -1.87 0.04
C6 0.78 -0.74 -0.79 0.83 -0.72 -0.80 4.04 4.75 2.95 0.13
C7 0.01 -1.52 -1.46 0.09 -1.63 -1.48 7.46 -2.92 -4.04 0.50
S8 -1.48 -1.66 -1.29 -1.63 -1.76 -1.36 -12.43 -5.99 -6.58 1.46
C9 -1.76 -3.10 -0.24 -1.91 -3.10 -0.24 -5.68 8.00 2.75 0.43
O10 -2.27 -2.10 -2.66 -2.16 -2.15 -2.63 3.92 1.21 4.82 0.26
O11 -2.11 -0.53 -0.77 -2.13 -0.57 -0.71 -0.56 2.67 2.43 0.03
H12 0.46 3.25 3.17 0.56 3.25 3.29 -0.08 -0.48 0.50 0.03
H13 1.04 3.81 1.53 0.99 3.84 1.58 -1.09 -1.85 0.97 0.02
H14 0.73 1.00 2.56 0.75 0.94 2.56 0.43 -0.32 -0.62 0.01
H15 2.35 0.99 0.50 2.29 0.95 0.46 -2.71 0.00 -0.62 0.09
H16 1.35 2.19 -1.44 1.47 2.16 -1.38 0.39 -0.51 -0.46 0.02
H17 0.21 2.96 -0.52 0.27 2.82 -0.50 3.70 -1.48 0.33 0.22
H18 -0.64 0.28 0.20 -0.58 0.31 0.19 0.95 0.24 0.17 0.03
H19 1.92 -0.66 -0.93 1.90 -0.71 -0.98 -1.80 -0.59 -0.08 0.03
H20 0.51 -2.23 -2.17 0.56 -2.32 -2.16 -0.82 0.73 0.81 -0.05
H21 -2.97 -3.13 -0.17 -2.99 -3.20 -0.15 2.71 0.35 -0.03 -0.04
H22 -1.53 -3.94 -0.57 -1.47 -4.00 -0.66 2.77 -7.14 -3.27 0.44
H23 -1.36 -2.83 0.71 -1.46 -2.86 0.72 0.31 -0.17 0.85 -0.01

Sum of the work: 5.32 eV. Energy above the relaxed shape: 5.36 eV

## Cc1ccc(CCO)o1

atom x y z x0 y0 z0 Fx Fy Fz work
C1 0.54 2.54 -1.54 0.53 2.58 -1.51 -0.63 3.13 3.69 0.12
C2 0.55 1.54 -0.40 0.59 1.56 -0.43 3.43 3.38 -2.67 0.14
C3 1.53 1.28 0.48 1.50 1.26 0.52 -1.66 -2.40 1.72 0.08
C4 0.96 0.10 1.26 0.97 0.14 1.25 4.56 2.71 0.92 0.07
C5 -0.18 -0.08 0.71 -0.24 -0.14 0.70 -6.15 -4.19 -1.34 0.32
C6 -1.31 -1.16 0.93 -1.25 -1.20 0.94 3.69 -0.69 -0.27 0.12
C7 -1.25 -2.34 -0.11 -1.19 -2.29 -0.12 3.82 2.90 0.11 0.19
O8 0.11 -2.94 -0.14 0.06 -2.96 -0.12 -3.68 -1.83 0.42 0.11
O9 -0.44 0.72 -0.36 -0.48 0.71 -0.34 -1.83 -1.17 0.64 0.05
H10 1.41 3.26 -1.45 1.42 3.20 -1.47 -0.68 -1.28 -0.25 0.04
H11 -0.34 3.26 -1.33 -0.34 3.22 -1.39 1.03 -1.31 -0.77 0.05
H12 0.47 2.10 -2.47 0.47 2.11 -2.49 -0.16 -0.80 -1.89 0.01
H13 2.43 1.79 0.67 2.44 1.76 0.68 0.77 0.51 -0.03 0.00
H14 1.39 -0.39 2.13 1.41 -0.37 2.09 -0.27 0.12 -0.47 0.01
H15 -2.24 -0.71 0.92 -2.25 -0.76 0.95 -1.92 0.89 0.04 -0.01
H16 -1.07 -1.57 1.88 -1.06 -1.64 1.92 -0.29 -0.25 0.79 0.02
H17 -1.42 -1.82 -1.04 -1.39 -1.85 -1.10 -0.29 -0.42 -0.83 0.03
H18 -1.92 -3.09 0.08 -1.94 -3.05 0.07 -1.21 -1.45 0.40 -0.02
H19 0.77 -2.31 -0.22 0.75 -2.30 -0.17 1.47 2.15 -0.21 -0.01

Sum of the work: 1.32 eV. Energy above the relaxed shape: 1.34 eV

## FCOCBr

atom x y z x0 y0 z0 Fx Fy Fz work
F1 -0.70 -0.97 -1.52 -0.70 -0.88 -1.52 -1.34 1.00 -3.39 0.04
C2 -0.39 -1.09 -0.27 -0.37 -1.12 -0.20 0.77 -6.11 3.55 0.22
O3 -0.58 -0.11 0.54 -0.65 0.01 0.56 -1.68 5.62 1.89 0.41
C4 0.16 1.15 0.26 0.13 1.11 0.27 -1.41 -2.68 -1.08 0.07
Br5 1.96 0.86 0.79 1.99 0.90 0.86 0.48 0.44 0.22 0.02
H6 -1.07 -2.04 0.25 -1.01 -1.91 0.18 1.98 2.40 -1.64 0.27
H7 0.67 -1.27 -0.19 0.68 -1.37 -0.17 0.71 -1.24 -0.59 0.06
H8 -0.39 1.89 0.80 -0.26 1.95 0.82 0.31 0.43 0.46 0.04
H9 0.13 1.32 -0.83 0.19 1.31 -0.80 0.18 0.15 0.57 0.01

Sum of the work: 1.16 eV. Energy above the relaxed shape: 1.20 eV